Computed positions (Å), relaxed molecules. Atoms in the order of the SMILES, hydrogens last

atom x y z
C1 -1.810 2.413 0.269
O2 -1.295 1.364 1.092
C3 -0.957 0.231 0.461
C4 -0.428 -0.772 1.445
C5 0.820 -0.252 2.176
N6 1.953 0.096 1.335
N7 -1.094 0.148 -0.802
C8 -0.741 -1.081 -1.451
O9 0.666 -1.405 -1.345
C10 1.459 -0.868 -2.279
F11 1.177 -1.312 -3.509
F12 2.708 -1.207 -1.995
F13 1.388 0.464 -2.328
H14 -2.003 3.239 0.945
H15 -1.081 2.693 -0.488
H16 -2.723 2.094 -0.226
H17 -0.198 -1.707 0.941
H18 -1.214 -0.961 2.180
H19 1.141 -1.018 2.883
H20 0.545 0.626 2.758
H21 1.715 0.858 0.713
H22 2.211 -0.684 0.746
H23 -0.999 -1.010 -2.503
H24 -1.242 -1.946 -1.017

Bonds of each atom but hydrogen, with their lengths:
C1: O2 1.429, H14 1.085, H15 1.088, H16 1.086
O2: C1 1.429, C3 1.340
C3: O2 1.340, C4 1.501, N7 1.273
C4: C3 1.501, C5 1.537, H17 1.087, H18 1.093
C5: C4 1.537, N6 1.453, H19 1.091, H20 1.089
N6: C5 1.453, H21 1.012, H22 1.011
N7: C3 1.273, C8 1.434
C8: N7 1.434, O9 1.448, H23 1.085, H24 1.090
O9: C8 1.448, C10 1.338
C10: O9 1.338, F11 1.338, F12 1.325, F13 1.335
F11: C10 1.338
F12: C10 1.325
F13: C10 1.335

Double bond: C3=N7

SMILES: CO/C(CCN)=N/COC(F)(F)F

atom x y z
C1 -3.048 1.725 2.819
C2 -2.480 0.914 2.131
C3 -1.845 -0.123 1.321
O4 -2.316 -1.244 1.310
C5 -0.642 0.248 0.536
C6 -0.209 1.530 0.559
C7 0.890 2.069 -0.215
C8 1.284 3.345 -0.095
C9 0.017 -0.829 -0.234
C10 1.376 -1.091 -0.054
C11 2.015 -2.093 -0.776
C12 1.269 -2.826 -1.679
F13 1.876 -3.794 -2.385
C14 -0.081 -2.604 -1.877
C15 -0.705 -1.605 -1.143
H16 -3.557 2.431 3.431
H17 -0.740 2.233 1.191
H18 1.386 1.415 -0.919
H19 2.095 3.741 -0.688
H20 0.801 4.015 0.604
H21 1.937 -0.514 0.668
H22 3.064 -2.308 -0.643
H23 -0.625 -3.207 -2.589
H24 -1.762 -1.429 -1.276

Bonds of each atom but hydrogen, with their lengths:
C1: C2 1.206, H16 1.064
C2: C1 1.206, C3 1.461
C3: C2 1.461, O4 1.216, C5 1.484
O4: C3 1.216
C5: C3 1.484, C6 1.353, C9 1.479
C6: C5 1.353, C7 1.448, H17 1.084
C7: C6 1.448, C8 1.341, H18 1.081
C8: C7 1.341, H19 1.080, H20 1.082
C9: C5 1.479, C10 1.396, C15 1.396
C10: C9 1.396, C11 1.391, H21 1.081
C11: C10 1.391, C12 1.382, H22 1.079
C12: C11 1.382, F13 1.343, C14 1.382
F13: C12 1.343
C14: C12 1.382, C15 1.388, H23 1.080
C15: C9 1.396, C14 1.388, H24 1.080

Double bonds: C3=O4, C5=C6, C7=C8
Triple bond: C1#C2
Aromatic bonds: C9:C10, C9:C15, C10:C11, C11:C12, C12:C14, C14:C15

SMILES: C#CC(=O)/C(=C/C=C)c1ccc(F)cc1

atom x y z
C1 -2.437 -2.039 0.013
O2 -1.635 -0.993 -0.483
C3 -1.192 -1.257 -1.798
C4 -0.273 -0.139 -2.237
N5 1.002 -0.208 -1.554
C6 1.239 0.543 -0.560
C7 0.371 1.587 0.093
C8 0.464 1.571 1.598
C9 -0.294 0.515 2.345
C10 -0.752 1.950 2.393
O11 2.439 0.480 0.057
C12 3.359 -0.466 -0.475
H13 -2.722 -1.778 1.029
H14 -3.339 -2.166 -0.592
H15 -1.887 -2.984 0.026
H16 -0.652 -2.211 -1.829
H17 -2.052 -1.323 -2.476
H18 -0.794 0.814 -2.112
H19 -0.081 -0.267 -3.303
H20 0.669 2.568 -0.288
H21 -0.664 1.418 -0.196
H22 1.421 1.856 2.008
H23 -0.874 -0.174 1.749
H24 0.156 0.097 3.233
H25 -1.646 2.206 1.842
H26 -0.611 2.497 3.312
H27 4.247 -0.383 0.144
H28 3.591 -0.238 -1.513
H29 2.947 -1.472 -0.424

Bonds of each atom but hydrogen, with their lengths:
C1: O2 1.408, H13 1.087, H14 1.094, H15 1.093
O2: C1 1.408, C3 1.413
C3: O2 1.413, C4 1.512, H16 1.097, H17 1.097
C4: C3 1.512, N5 1.448, H18 1.093, H19 1.091
N5: C4 1.448, C6 1.268
C6: N5 1.268, C7 1.507, O11 1.351
C7: C6 1.507, C8 1.508, H20 1.094, H21 1.088
C8: C7 1.508, C9 1.499, C10 1.501, H22 1.079
C9: C8 1.499, C10 1.507, H23 1.080, H24 1.080
C10: C8 1.501, C9 1.507, H25 1.081, H26 1.079
O11: C6 1.351, C12 1.423
C12: O11 1.423, H27 1.086, H28 1.088, H29 1.088

Double bond: N5=C6

SMILES: COCC/N=C(\CC1CC1)OC

atom x y z
C1 0.259 0.670 -1.586
C2 -0.524 -0.063 -0.499
C3 -1.326 0.946 0.319
C4 -1.484 -1.054 -1.155
C5 0.430 -0.875 0.403
C6 1.487 -0.067 1.117
N7 2.640 0.228 0.653
N8 1.117 0.436 2.346
H9 0.944 1.401 -1.158
H10 -0.428 1.193 -2.252
H11 0.840 -0.031 -2.189
H12 -2.025 1.477 -0.327
H13 -1.905 0.443 1.096
H14 -0.677 1.676 0.799
H15 -2.062 -1.593 -0.404
H16 -0.941 -1.786 -1.756
H17 -2.182 -0.532 -1.809
H18 0.938 -1.618 -0.213
H19 -0.173 -1.420 1.135
H20 2.749 -0.163 -0.277
H21 1.879 0.816 2.882
H22 0.441 -0.084 2.873

Bonds of each atom but hydrogen, with their lengths:
C1: C2 1.527, H9 1.089, H10 1.090, H11 1.092
C2: C1 1.527, C3 1.527, C4 1.528, C5 1.544
C3: C2 1.527, H12 1.090, H13 1.092, H14 1.088
C4: C2 1.528, H15 1.090, H16 1.092, H17 1.090
C5: C2 1.544, C6 1.510, H18 1.091, H19 1.094
C6: C5 1.510, N7 1.277, N8 1.379
N7: C6 1.277, H20 1.015
N8: C6 1.379, H21 1.006, H22 1.003

Double bond: C6=N7

SMILES: CC(C)(C)CC(=N)N

atom x y z
N1 -1.213 2.031 -1.473
C2 -0.285 1.585 -0.948
C3 0.843 0.884 -0.268
N4 1.832 1.866 0.082
O5 1.396 -0.057 -1.160
C6 0.322 0.233 1.023
C7 -0.997 -0.534 0.946
C8 -1.026 -1.768 0.063
O9 -0.908 -1.475 -1.331
H10 2.572 1.402 0.593
H11 2.246 2.233 -0.766
H12 0.684 -0.664 -1.431
H13 1.124 -0.426 1.364
H14 0.210 1.031 1.757
H15 -1.799 0.143 0.639
H16 -1.246 -0.857 1.959
H17 -1.949 -2.324 0.241
H18 -0.188 -2.426 0.288
H19 -1.618 -0.877 -1.582

Bonds of each atom but hydrogen, with their lengths:
N1: C2 1.156
C2: N1 1.156, C3 1.492
C3: C2 1.492, N4 1.437, O5 1.410, C6 1.537
N4: C3 1.437, H10 1.012, H11 1.013
O5: C3 1.410, H12 0.974
C6: C3 1.537, C7 1.528, H13 1.093, H14 1.090
C7: C6 1.528, C8 1.518, H15 1.094, H16 1.092
C8: C7 1.518, O9 1.429, H17 1.092, H18 1.089
O9: C8 1.429, H19 0.962

Triple bond: N1#C2

SMILES: N#C[C@](N)(O)CCCO

atom x y z
N1 1.204 -3.707 2.307
C2 0.235 -2.929 1.757
O3 -0.878 -3.351 1.507
C4 0.648 -1.523 1.484
C5 -0.222 -0.675 0.940
C6 0.082 0.758 0.634
C7 -0.867 1.648 1.427
O8 -0.500 2.499 2.194
C9 -0.083 1.111 -0.829
C10 0.734 2.085 -1.399
C11 0.546 2.433 -2.729
N12 -0.387 1.891 -3.515
C13 -1.171 0.965 -2.960
C14 -1.063 0.543 -1.639
H15 2.114 -3.349 2.521
H16 0.983 -4.661 2.525
H17 1.657 -1.213 1.729
H18 -1.216 -1.055 0.730
H19 1.093 1.009 0.955
H20 -1.941 1.467 1.238
H21 1.507 2.565 -0.815
H22 1.179 3.182 -3.189
H23 -1.924 0.530 -3.604
H24 -1.727 -0.225 -1.272

Bonds of each atom but hydrogen, with their lengths:
N1: C2 1.359, H15 1.001, H16 1.003
C2: N1 1.359, O3 1.216, C4 1.491
O3: C2 1.216
C4: C2 1.491, C5 1.331, H17 1.084
C5: C4 1.331, C6 1.497, H18 1.085
C6: C5 1.497, C7 1.524, C9 1.514, H19 1.090
C7: C6 1.524, O8 1.203, H20 1.105
O8: C7 1.203
C9: C6 1.514, C10 1.393, C14 1.393
C10: C9 1.393, C11 1.388, H21 1.081
C11: C10 1.388, N12 1.335, H22 1.083
N12: C11 1.335, C13 1.334
C13: N12 1.334, C14 1.391, H23 1.082
C14: C9 1.393, C13 1.391, H24 1.080

Double bonds: C2=O3, C4=C5, C7=O8
Aromatic bonds: C9:C10, C9:C14, C10:C11, C11:N12, N12:C13, C13:C14

SMILES: NC(=O)/C=C/[C@H](C=O)c1ccncc1

atom x y z
C1 -1.147 2.704 0.264
N2 -1.218 1.400 -0.364
C3 -0.622 0.408 0.158
C4 0.162 0.505 1.388
N5 0.790 0.550 2.360
C6 -0.654 -0.954 -0.475
C7 0.708 -1.347 -0.984
C8 1.658 -2.059 -0.132
O9 0.926 -2.742 -1.156
H10 -2.164 3.037 0.464
H11 -0.713 3.398 -0.453
H12 -0.567 2.727 1.189
H13 -0.975 -1.698 0.255
H14 -1.375 -0.922 -1.289
H15 1.101 -0.735 -1.789
H16 1.370 -2.310 0.880
H17 2.719 -1.962 -0.317

Bonds of each atom but hydrogen, with their lengths:
C1: N2 1.449, H10 1.089, H11 1.088, H12 1.092
N2: C1 1.449, C3 1.270
C3: N2 1.270, C4 1.462, C6 1.502
C4: C3 1.462, N5 1.158
N5: C4 1.158
C6: C3 1.502, C7 1.506, H13 1.091, H14 1.088
C7: C6 1.506, C8 1.461, O9 1.422, H15 1.085
C8: C7 1.461, O9 1.432, H16 1.082, H17 1.081
O9: C7 1.422, C8 1.432

Double bond: N2=C3
Triple bond: C4#N5

SMILES: C/N=C(\C#N)C[C@H]1CO1

atom x y z
C1 -0.285 -3.578 -1.928
C2 0.205 -2.355 -1.735
C3 -0.368 -1.358 -0.773
C4 0.650 -0.964 0.262
O5 1.693 -0.075 -0.168
C6 0.774 0.380 0.834
C7 -0.103 1.550 0.490
C8 0.721 2.832 0.527
C9 -1.276 1.612 1.462
H10 0.170 -4.261 -2.631
H11 -1.159 -3.926 -1.390
H12 1.082 -2.035 -2.284
H13 -0.693 -0.471 -1.316
H14 -1.241 -1.785 -0.273
H15 1.021 -1.791 0.861
H16 1.224 0.445 1.823
H17 -0.481 1.413 -0.524
H18 0.110 3.693 0.260
H19 1.119 3.000 1.530
H20 1.560 2.774 -0.165
H21 -1.889 0.712 1.404
H22 -0.918 1.710 2.488
H23 -1.910 2.472 1.248

Bonds of each atom but hydrogen, with their lengths:
C1: C2 1.332, H10 1.081, H11 1.084
C2: C1 1.332, C3 1.499, H12 1.083
C3: C2 1.499, C4 1.504, H13 1.090, H14 1.093
C4: C3 1.504, O5 1.436, C6 1.466, H15 1.086
O5: C4 1.436, C6 1.434
C6: C4 1.466, O5 1.434, C7 1.502, H16 1.089
C7: C6 1.502, C8 1.524, C9 1.525, H17 1.091
C8: C7 1.524, H18 1.089, H19 1.092, H20 1.089
C9: C7 1.525, H21 1.090, H22 1.091, H23 1.090

Double bond: C1=C2

SMILES: C=CC[C@H]1O[C@H]1C(C)C